# Isomers, calculated (isolated molecules, 298.15 K)

## C15H17N3O3S (±0.3 kcal/mol)

| isomer | enthalpy above the lowest of these (kcal/mol) |
| --- | --- |
| CC(=O)Nc1c[nH]c([C@H](O)O[C@@H]2CSc3cccnc3C2)c1 | 0.0 |
| CC(=O)Nc1c[nH]c([C@H](O)O[C@H]2CSc3cccnc3C2)c1 | 0.2 |

## C9H10O2 (±0.5 kcal/mol)

| isomer | enthalpy above the lowest of these (kcal/mol) |
| --- | --- |
| CC(=O)Oc1cccc(C)c1 | 0.0 |
| Oc1cccc(C[C@H]2CO2)c1 | 35.6 |
| C=CO[C@H](C=O)/C=C\C#CC | 88.5 |
| C=CO[C@H](C#CC)/C=C/C=O | 89.5 |
| Cc1ccc([C@H]2COO2)cc1 | 89.9 |
| C#C/C=C\CO[C@H](C=C)C=O | 96.7 |

## C18H28O2S (±0.3 kcal/mol)

| isomer | enthalpy above the lowest of these (kcal/mol) |
| --- | --- |
| C#C[C@]1(SC)[C@H]2CCC[C@@H]2CC[C@H]1[C@@H](CCO)COC=C | 0.0 |
| C#C[C@]1(SC)[C@H]2CCC[C@H]2CC[C@H]1[C@H](CCO)COC=C | 2.0 |
| C#C[C@]1(SC)[C@H]([C@@H](CCO)COC=C)CC[C@@H]2CCC[C@H]21 | 2.6 |
| C#C[C@]1(SC)[C@H]2CCC[C@H]2CC[C@H]1[C@@H](CCO)COC=C | 3.1 |

## C5H9ClO2S (±0.4 kcal/mol)

| isomer | enthalpy above the lowest of these (kcal/mol) |
| --- | --- |
| CSC[C@H](CCl)C(=O)O | 0.0 |
| C[C@H](CCl)OC(=O)CS | 5.6 |
| COC(=O)CSCCCl | 11.2 |
| CS(=O)(=O)C1(Cl)CCC1 | 34.9 |
| C[S@](=O)[C@H](Cl)C[C@@H]1CO1 | 58.1 |

## C5H6F3NO (±0.2 kcal/mol)

| isomer | enthalpy above the lowest of these (kcal/mol) |
| --- | --- |
| O=CC/C=N/CC(F)(F)F | 0.0 |
| O=CC/C=N\CC(F)(F)F | 3.7 |

## C6H7N3O3 (±0.2 kcal/mol)

| isomer | enthalpy above the lowest of these (kcal/mol) |
| --- | --- |
| O=C(C/C=N\O)Nc1cnco1 | 0.0 |
| O=C(C/C=N/O)Nc1cnco1 | 1.5 |

## C19H33NS (±0.9 kcal/mol)

| isomer | enthalpy above the lowest of these (kcal/mol) |
| --- | --- |
| C1CC[C@@]2(CC[C@H]3NCC[C@H]4SCC[C@H]34)CCCC[C@@H]2C1 | 0.0 |
| CC(C)c1nscc1C[C@H]1CCCCC[C@@H](C(C)(C)C)C1 | 9.8 |
| CCS[C@H]1CCCC[C@H](/C=C/[C@H]2CC[C@H]3CCN[C@@H]32)CC1 | 41.4 |

## C11H15F3N6O3S (±1 kcal/mol)

| isomer | enthalpy above the lowest of these (kcal/mol) |
| --- | --- |
| N#C[C@@]1(C(F)(F)F)CC[C@@](NCO)(NS(=O)(=O)c2cnn[nH]2)CC1 | 0.0 |
| O=C(Nc1nnon1)[C@H](O)C[C@H]1CCC[C@@H]2S[C@]2(NC(F)(F)F)N1 | 22.0 |